Enthalpies of homolysis (calculated, gas phase, 298.15 K, ±0.6 kcal/mol)

CC(C)(C)CC(=O)c1cccc(S(C)(=O)=O)c1:

bond	radicals formed	enthalpy of homolysis (kcal/mol)
C-S	CC(C)(C)CC(=O)c1cccc([S](=O)=O)c1 + [CH3]	72.0
C-C	C[C](C)C + [CH2]C(=O)c1cccc(S(C)(=O)=O)c1	80.3
C-S	CC(C)(C)CC(=O)c1c[c]ccc1 + C[S](=O)=O	82.6
C-C	[CH2]C(C)(C)C + CS(=O)(=O)c1cccc([C]=O)c1	85.0
C-C	[CH3] + C[C](C)CC(=O)c1cccc(S(C)(=O)=O)c1	85.6
C-H	CC(C)(C)[CH]C(=O)c1cccc(S(C)(=O)=O)c1 + [H]	91.9
C-C	CC(C)(C)C[C]=O + CS(=O)(=O)c1c[c]ccc1	96.7
C-H	[CH2]C(C)(C)CC(=O)c1cccc(S(C)(=O)=O)c1 + [H]	102.0
C-H	[CH2]S(=O)(=O)c1cccc(C(=O)CC(C)(C)C)c1 + [H]	104.3
C-H	CC(C)(C)CC(=O)c1[c]ccc(S(C)(=O)=O)c1 + [H]	112.3
C-H	CC(C)(C)CC(=O)c1[c]c(S(C)(=O)=O)ccc1 + [H]	112.6
C-H	CC(C)(C)CC(=O)c1c[c]cc(S(C)(=O)=O)c1 + [H]	113.2
C-H	CC(C)(C)CC(=O)c1cc[c]c(S(C)(=O)=O)c1 + [H]	114.5

CC(C)(C)CC(=O)c1cccc(S)c1:

bond	radicals formed	enthalpy of homolysis (kcal/mol)
C-C	C[C](C)C + [CH2]C(=O)c1cccc(S)c1	80.4
S-H	CC(C)(C)CC(=O)c1cccc([S])c1 + [H]	80.7
C-C	[CH2]C(C)(C)C + O=[C]c1cccc(S)c1	84.0
C-C	[CH3] + C[C](C)CC(=O)c1cccc(S)c1	85.9
C-S	CC(C)(C)CC(=O)c1c[c]ccc1 + [SH]	87.7
C-H	CC(C)(C)[CH]C(=O)c1cccc(S)c1 + [H]	92.3
C-C	CC(C)(C)C[C]=O + Sc1c[c]ccc1	96.6
C-H	[CH2]C(C)(C)CC(=O)c1cccc(S)c1 + [H]	102.2
C-H	CC(C)(C)CC(=O)c1[c]ccc(S)c1 + [H]	112.1
C-H	CC(C)(C)CC(=O)c1[c]c(S)ccc1 + [H]	112.2
C-H	CC(C)(C)CC(=O)c1c[c]cc(S)c1 + [H]	112.9
C-H	CC(C)(C)CC(=O)c1cc[c]c(S)c1 + [H]	113.2

CC(C)(C)CC(=O)c1cccc([N+](=O)[O-])c1:

bond	radicals formed	enthalpy of homolysis (kcal/mol)
C-N	CC(C)(C)CC(=O)c1c[c]ccc1 + O=[N+][O-]	73.0
C-C	C[C](C)C + [CH2]C(=O)c1cccc([N+](=O)[O-])c1	80.5
C-C	[CH2]C(C)(C)C + O=[C]c1cccc([N+](=O)[O-])c1	85.2
C-C	[CH3] + C[C](C)CC(=O)c1cccc([N+](=O)[O-])c1	85.9
C-H	CC(C)(C)[CH]C(=O)c1cccc([N+](=O)[O-])c1 + [H]	92.1
C-C	CC(C)(C)C[C]=O + O=[N+]([O-])c1c[c]ccc1	96.8
C-H	[CH2]C(C)(C)CC(=O)c1cccc([N+](=O)[O-])c1 + [H]	102.3
C-H	CC(C)(C)CC(=O)c1[c]ccc([N+](=O)[O-])c1 + [H]	112.7
C-H	CC(C)(C)CC(=O)c1c[c]cc([N+](=O)[O-])c1 + [H]	113.4
C-H	CC(C)(C)CC(=O)c1[c]c([N+](=O)[O-])ccc1 + [H]	113.9
C-H	CC(C)(C)CC(=O)c1cc[c]c([N+](=O)[O-])c1 + [H]	115.7

CC(C)(C)c1cccc(C(=O)CBr)c1:

bond	radicals formed	enthalpy of homolysis (kcal/mol)
C-Br	[CH2]C(=O)c1cccc(C(C)(C)C)c1 + [Br]	63.0
C-C	[CH3] + C[C](C)c1cccc(C(=O)CBr)c1	76.1
C-C	CC(C)(C)c1cccc([C]=O)c1 + [CH2]Br	81.5
C-H	CC(C)(C)c1cccc(C(=O)[CH]Br)c1 + [H]	92.0
C-C	CC(C)(C)c1c[c]ccc1 + O=[C]CBr	97.6
C-C	C[C](C)C + O=C(CBr)c1c[c]ccc1	99.2
C-H	[CH2]C(C)(C)c1cccc(C(=O)CBr)c1 + [H]	102.2
C-H	CC(C)(C)c1[c]c(C(=O)CBr)ccc1 + [H]	110.3
C-H	CC(C)(C)c1[c]ccc(C(=O)CBr)c1 + [H]	111.5
C-H	CC(C)(C)c1cc[c]c(C(=O)CBr)c1 + [H]	112.4
C-H	CC(C)(C)c1c[c]cc(C(=O)CBr)c1 + [H]	112.6